## Conformers of CC(=O)/C=C/c1cccc(CCl)c1 (computed, gas phase, atoms numbered as in the SMILES, hydrogens last, ±0.004 eV)

conformer,shape,ΔE (eV)
1,C1-C2-C4-C5 0°; C4-C5-C6-C7 -1°; C9-C10-C11-Cl12 -89°,0.000
2,C1-C2-C4-C5 0°; C4-C5-C6-C7 -172°; C9-C10-C11-Cl12 87°,0.003
3,C1-C2-C4-C5 -179°; C4-C5-C6-C7 1°; C9-C10-C11-Cl12 -90°,0.015
4,C1-C2-C4-C5 178°; C4-C5-C6-C7 169°; C9-C10-C11-Cl12 -102°,0.015